## Computed torsional energies (isolated molecules, the rest relaxed at each angle, atoms numbered as in the SMILES, hydrogens last, ±0.1 kcal/mol)

### O=C1CCC[C@@H]1c1ccccc1

| C5-C6-C7-C8 angle (degrees) | energy (kcal/mol) |
| --- | --- |
| 0 | 0.1 |
| 15 | 0.4 |
| 30 | 0.8 |
| 45 | 1.0 |
| 60 | 0.8 |
| 75 | 0.4 |
| 90 | 0.1 |
| 105 | 0.0 |
| 120 | 0.0 |
| 135 | 0.2 |
| 150 | 0.4 |
| 165 | 0.3 |
| 180 | 0.1 |
| 195 | 0.4 |
| 210 | 0.9 |
| 225 | 1.0 |
| 240 | 0.9 |
| 255 | 0.5 |
| 270 | 0.2 |
| 285 | 0.0 |
| 300 | 0.0 |
| 315 | 0.3 |
| 330 | 0.4 |
| 345 | 0.2 |

### NC(=O)[C@@H]1C=CC1

| N1-C2-C4-C5 angle (degrees) | energy (kcal/mol) |
| --- | --- |
| 0 | 0.3 |
| 15 | 0.0 |
| 30 | 0.0 |
| 45 | 0.3 |
| 60 | 0.9 |
| 75 | 1.4 |
| 90 | 1.9 |
| 105 | 2.0 |
| 120 | 1.8 |
| 135 | 1.6 |
| 150 | 1.5 |
| 165 | 1.4 |
| 180 | 1.3 |
| 195 | 1.3 |
| 210 | 1.2 |
| 225 | 1.2 |
| 240 | 1.0 |
| 255 | 0.9 |
| 270 | 0.9 |
| 285 | 1.0 |
| 300 | 1.1 |
| 315 | 1.1 |
| 330 | 1.0 |
| 345 | 0.7 |

### CC#CC/C=C/O

| C3-C4-C5-C6 angle (degrees) | energy (kcal/mol) |
| --- | --- |
| 0 | 0.0 |
| 15 | 0.3 |
| 30 | 1.1 |
| 45 | 2.2 |
| 60 | 2.9 |
| 75 | 2.6 |
| 90 | 1.8 |
| 105 | 1.0 |
| 120 | 0.8 |
| 135 | 1.0 |
| 150 | 1.8 |
| 165 | 2.7 |
| 180 | 3.1 |
| 195 | 2.7 |
| 210 | 1.8 |
| 225 | 1.0 |
| 240 | 0.8 |
| 255 | 1.0 |
| 270 | 1.8 |
| 285 | 2.6 |
| 300 | 2.9 |
| 315 | 2.2 |
| 330 | 1.1 |
| 345 | 0.3 |